Calculated bond strengths of C=COc1cccc(NC(CCO)NNC2CCCN2)c1 (isolated molecules, 298.15 K, from a machine-learned potential, ±3 kJ/mol)

| bond | radicals formed | bond dissociation enthalpy (kJ/mol) |
| --- | --- | --- |
| C-N | C=COc1cccc(N[CH]CCO)c1 + [NH]NC1CCCN1 | 255.7 |
| C-N | C=COc1cccc(NC(CCO)N[NH])c1 + [CH]1CCCN1 | 259.3 |
| N-N | C=COc1cccc(NC([NH])CCO)c1 + [NH]C1CCCN1 | 263.1 |
| C-N | C=COc1cccc([NH])c1 + OCC[CH]NNC1CCCN1 | 291.1 |
| N-H | C=COc1cccc(NC(CCO)N[N]C2CCCN2)c1 + [H] | 314.6 |
| C-O | C=C[O] + OCCC(NNC1CCCN1)Nc1c[c]ccc1 | 317.8 |
| C-O | [CH]=C + [O]c1cccc(NC(CCO)NNC2CCCN2)c1 | 329.1 |
| N-H | C=COc1cccc(NC(CCO)[N]NC2CCCN2)c1 + [H] | 329.3 |
| C-C | C=COc1cccc(N[CH]NNC2CCCN2)c1 + [CH2]CO | 350.1 |
| N-H | C=COc1cccc([N]C(CCO)NNC2CCCN2)c1 + [H] | 364.8 |
| C-C | [CH2]C(NNC1CCCN1)Nc1cccc(OC=C)c1 + [CH2]O | 368.0 |
| C-H | C=COc1cccc(NC(CCO)NNC2CC[CH]N2)c1 + [H] | 374.2 |
| C-H | C=COc1cccc(N[C](CCO)NNC2CCCN2)c1 + [H] | 375.1 |
| N-H | C=COc1cccc(NC(CCO)NNC2CCC[N]2)c1 + [H] | 377.2 |
| C-O | [CH2]CC(NNC1CCCN1)Nc1cccc(OC=C)c1 + [OH] | 379.8 |
| C-H | C=COc1cccc(NC(CCO)NN[C]2CCCN2)c1 + [H] | 386.8 |
| C-H | C=COc1cccc(NC(C[CH]O)NNC2CCCN2)c1 + [H] | 391.5 |
| C-H | C=COc1cccc(NC(CCO)NNC2C[CH]CN2)c1 + [H] | 393.7 |
| C-H | C=COc1cccc(NC(CCO)NNC2[CH]CCN2)c1 + [H] | 408.0 |
| C-N | C=COc1c[c]ccc1 + [NH]C(CCO)NNC1CCCN1 | 416.1 |
| C-H | C=COc1cccc(NC([CH]CO)NNC2CCCN2)c1 + [H] | 417.6 |
| O-H | C=COc1cccc(NC(CC[O])NNC2CCCN2)c1 + [H] | 449.9 |
| C-H | C=[C]Oc1cccc(NC(CCO)NNC2CCCN2)c1 + [H] | 454.3 |
| C-H | C=COc1c[c]cc(NC(CCO)NNC2CCCN2)c1 + [H] | 470.5 |
| C-H | C=COc1cc[c]c(NC(CCO)NNC2CCCN2)c1 + [H] | 471.0 |
| C-H | C=COc1[c]ccc(NC(CCO)NNC2CCCN2)c1 + [H] | 474.6 |
| C-H | [CH]=COc1cccc(NC(CCO)NNC2CCCN2)c1 + [H] | 475.2 |
| C-H | C=COc1[c]c(NC(CCO)NNC2CCCN2)ccc1 + [H] | 482.6 |